**Reaction enthalpies from bond strengths (calculated, isolated molecules, 298.15 K, bond dissociation enthalpies in kcal/mol, ±0.5 kcal/mol)**

NCc1cc(CO)on1 + hydrogen fluoride, F -> OCF + NCc1ccon1
Broken: C-C in NCc1cc(CO)on1 106.2, F-H in hydrogen fluoride, F 136.3
Formed: C-F in OCF 116.6, C-H in NCc1ccon1 118.3
ΔH = 242.5 - 234.9 = 7.6 kcal/mol